Conformers, computed (isolated molecules, atoms numbered as in the SMILES, hydrogens last, ±0.004 eV):

COC(=O)[C@@](N)(O)CC1CC1

conformer: shape, energy above the lowest (eV)
1: C1-O2-C3-O4 -2°; O2-C3-C5-N6 62°; C3-C5-N6-H15 -175°; C3-C5-O7-H17 -5°; C3-C5-C8-C9 -58°; hydrogen bond O7-H···O4 2.00 Å, 0.000
2: C1-O2-C3-O4 2°; O2-C3-C5-N6 87°; C3-C5-N6-H15 -177°; C3-C5-O7-H17 -29°; C3-C5-C8-C9 -178°; hydrogen bond O7-H···O4 2.12 Å, 0.015
3: C1-O2-C3-O4 -2°; O2-C3-C5-N6 18°; C3-C5-N6-H15 174°; C3-C5-O7-H17 39°; C3-C5-C8-C9 56°; hydrogen bond O7-H···O4 2.22 Å, 0.046
4: C1-O2-C3-O4 2°; O2-C3-C5-N6 -123°; C3-C5-N6-H15 -48°; C3-C5-O7-H17 -64°; C3-C5-C8-C9 -62°, 0.059
5: C1-O2-C3-O4 1°; O2-C3-C5-N6 69°; C3-C5-N6-H15 -75°; C3-C5-O7-H17 -23°; C3-C5-C8-C9 -51°; hydrogen bond O7-H···O4 2.12 Å, 0.089

C#C[C@@H]1C(=O)N[C@H]1c1ccc(C(F)(F)F)cc1

1: N6-C7-C8-C9 29°; C10-C11-C12-F13 -81°, 0.000
2: N6-C7-C8-C9 -158°; C10-C11-C12-F13 82°, 0.000
3: N6-C7-C8-C9 24°; C10-C11-C12-F13 -8°, 0.001
4: N6-C7-C8-C9 17°; C10-C11-C12-F13 88°, 0.004

C#CC[C@@H]1CC[C@H](SC)C1=O

1: C2-C3-C4-C5 -65°; C6-C7-S8-C9 180°, 0.000
2: C2-C3-C4-C5 55°; C6-C7-S8-C9 -173°, 0.036
3: C2-C3-C4-C5 -65°; C6-C7-S8-C9 169°, 0.120
4: C2-C3-C4-C5 51°; C6-C7-S8-C9 -70°, 0.133
5: C2-C3-C4-C5 -66°; C6-C7-S8-C9 -72°, 0.142